Deprotonation enthalpies (computed, gas phase, 298.15 K, ±2 kJ/mol)

Cc1ccc(CC(=O)CC(F)F)cc1:

ion formed	atom	deprotonation enthalpy (kJ/mol)
Cc1ccc([CH-]C(=O)CC(F)F)cc1	C	1430
Cc1ccc(CC(=O)[CH-]C(F)F)cc1	C	1452

CC(=O)OC(=O)CCF:

ion formed	atom	deprotonation enthalpy (kJ/mol)
CC(=O)OC(=O)[CH-]CF	C	1436
[CH2-]C(=O)OC(=O)CCF	C	1462

CC(=O)CC(O)CCN:

ion formed	atom	deprotonation enthalpy (kJ/mol)
[CH2-]C(=O)CC(O)CCN	C	1481
CC(=O)[CH-]C(O)CCN	C	1485
CC(=O)CC([O-])CCN	O	1526

CC(C)(C)c1nc(N)c[nH]1:

ion formed	atom	deprotonation enthalpy (kJ/mol)
CC(C)(C)c1nc(N)c[n-]1	N	1464
CC(C)(C)c1nc([NH-])c[nH]1	N	1586

NCCC=Cc1cccc(C2CC2)c1:

ion formed	atom	deprotonation enthalpy (kJ/mol)
[NH-]CCC=Cc1cccc(C2CC2)c1	N	1614

CSCC(=O)OCN(C)C:

ion formed	atom	deprotonation enthalpy (kJ/mol)
CS[CH-]C(=O)OCN(C)C	C	1501